Geometry (calculated, gas phase, Å, at the energy minimum):

43
C12H21N6O2PS
C 1.00 0.04 1.51
H -0.46 1.46 -2.76
H -1.82 2.90 0.06
P -2.41 0.17 -2.06
H -2.81 2.53 -2.55
C -3.36 1.60 -2.69
H -3.57 1.45 -3.75
O -0.49 -2.24 -1.28
N 6.76 0.72 1.88
H -1.07 0.39 -4.04
N 6.54 -0.03 0.85
C 3.21 0.55 2.03
H 0.55 0.03 -0.58
C -2.86 -2.91 -0.37
H -3.35 -3.16 0.57
H -1.43 0.66 1.61
H 2.89 1.14 2.89
C -1.20 0.14 0.66
C -0.85 0.46 -2.97
H -3.28 -2.03 -0.85
C 0.22 0.56 0.31
N 5.21 -0.19 0.77
S -1.14 -2.66 -0.07
H -4.32 1.67 -2.17
H 0.81 0.69 2.38
C -1.06 -1.33 1.12
N -1.33 2.19 -0.46
C 0.38 -1.36 1.73
H 0.36 -1.64 2.78
H 0.77 2.42 -0.69
N 2.42 -0.07 1.24
H 4.78 -0.74 0.06
C 0.06 2.05 0.05
H -2.90 -3.76 -1.05
H -3.05 1.08 0.03
C 4.64 0.48 1.78
H 0.99 -2.10 1.21
H -1.81 -1.59 1.87
O -0.67 -3.83 0.61
H -0.11 -0.30 -2.72
C -2.05 0.90 -0.37
N 5.59 1.06 2.48
H 0.20 2.61 0.97
SMILES: CP(C)[C@@H]1NC[C@@H]2[C@@H]1[C@@H](S(C)(=O)=O)C[C@H]2/N=C/c1nnn[nH]1